Computed conformers (isolated molecules, atoms numbered as in the SMILES, hydrogens last, machine-learned potential, ±0.1 kcal/mol)

**N/C=C\C=N/S**

conformer	shape	ΔE (kcal/mol)
1	H7-N1-C2-C3 160°; C2-C3-C4-N5 -176°; C4-N5-S6-H12 180°	0.00
2	H7-N1-C2-C3 24°; C2-C3-C4-N5 -49°; C4-N5-S6-H12 -179°	1.41

**C=C/C=C(/C)C(=O)CCO**

conformer	shape	ΔE (kcal/mol)
1	C1-C2-C3-C4 -180°; C3-C4-C6-O7 20°; C4-C6-C8-C9 180°; C6-C8-C9-O10 -63°; C8-C9-O10-H22 68°; hydrogen bond O10-H···O7 2.15 Å	0.00
2	C1-C2-C3-C4 -177°; C3-C4-C6-O7 -171°; C4-C6-C8-C9 167°; C6-C8-C9-O10 67°; C8-C9-O10-H22 -65°; hydrogen bond O10-H···O7 2.11 Å	0.66
3	C1-C2-C3-C4 180°; C3-C4-C6-O7 23°; C4-C6-C8-C9 178°; C6-C8-C9-O10 -179°; C8-C9-O10-H22 -179°	2.51
4	C1-C2-C3-C4 180°; C3-C4-C6-O7 30°; C4-C6-C8-C9 -120°; C6-C8-C9-O10 67°; C8-C9-O10-H22 -169°	2.81
5	C1-C2-C3-C4 38°; C3-C4-C6-O7 -122°; C4-C6-C8-C9 -168°; C6-C8-C9-O10 -66°; C8-C9-O10-H22 62°; hydrogen bond O10-H···O7 2.11 Å	2.86

**C=C/C=C(\C)C(=O)CCO**

conformer	shape	ΔE (kcal/mol)
1	C1-C2-C3-C4 -179°; C3-C4-C6-O7 -178°; C4-C6-C8-C9 176°; C6-C8-C9-O10 64°; C8-C9-O10-H22 -67°; hydrogen bond O10-H···O7 2.13 Å	0.00
2	C1-C2-C3-C4 -179°; C3-C4-C6-O7 -4°; C4-C6-C8-C9 -178°; C6-C8-C9-O10 -63°; C8-C9-O10-H22 66°; hydrogen bond O10-H···O7 2.14 Å	1.67
3	C1-C2-C3-C4 180°; C3-C4-C6-O7 180°; C4-C6-C8-C9 -180°; C6-C8-C9-O10 -180°; C8-C9-O10-H22 -180°	2.59
4	C1-C2-C3-C4 -180°; C3-C4-C6-O7 -180°; C4-C6-C8-C9 -178°; C6-C8-C9-O10 177°; C8-C9-O10-H22 72°	3.33
5	C1-C2-C3-C4 -37°; C3-C4-C6-O7 -178°; C4-C6-C8-C9 178°; C6-C8-C9-O10 64°; C8-C9-O10-H22 -67°; hydrogen bond O10-H···O7 2.14 Å	3.33